Effects of one substituent, computed (isolated molecules, 298.15 K, from a machine-learned potential, ±0.5 kcal/mol):

**Bond dissociation enthalpy**

substituent: molecule | product | bond dissociation enthalpy (kcal/mol)
- isopropyl: CC(=O)c1cncc(C(C)C)c1 | CC(=O)c1[c]ncc(C(C)C)c1 + [H] | 106.3
- chloro: CC(=O)c1cncc(Cl)c1 | CC(=O)c1[c]ncc(Cl)c1 + [H] | 107.2
- mercapto: CC(=O)c1cncc(S)c1 | CC(=O)c1[c]ncc(S)c1 + [H] | 107.1
- cyclopropyl: CC(=O)c1cncc(C2CC2)c1 | CC(=O)c1[c]ncc(C2CC2)c1 + [H] | 106.5
- ethyl: CCc1cncc(C(C)=O)c1 | CCc1cn[c]c(C(C)=O)c1 + [H] | 106.4

**Hydrogenation of the C=O bond with [H][H]**

substituent: molecule | product | reaction enthalpy (kcal/mol)
- phenyl: COCC(=O)Cc1ccccc1 | COCC(O)Cc1ccccc1 | -17.5
- trifluoromethyl: COCC(=O)CC(F)(F)F | COCC(O)CC(F)(F)F | -19.7
- tert-butyl: COCC(=O)CC(C)(C)C | COCC(O)CC(C)(C)C | -16.4
- nitro: COCC(=O)C[N+](=O)[O-] | COCC(O)C[N+](=O)[O-] | -20.6
- carbamoyl: COCC(=O)CC(N)=O | COCC(O)CC(N)=O | -18.9

**Loss of hydrogen from the alcohol**

- ethyl: C#CCC(O)CCC | C#CCC(=O)CCC + [H][H] | 16.2
- dimethylamino: C#CCC(O)CN(C)C | C#CCC(=O)CN(C)C + [H][H] | 18.8
- tert-butyl: C#CCC(O)CC(C)(C)C | C#CCC(=O)CC(C)(C)C + [H][H] | 15.6
- carboxy: C#CCC(O)CC(=O)O | C#CCC(=O)CC(=O)O + [H][H] | 19.7
- methylthio: C#CCC(O)CSC | C#CCC(=O)CSC + [H][H] | 17.3